Computed enthalpies of isomers (isolated molecules, 298.15 K)

C14H18BrClN6O2 (±0.3 kcal/mol)

isomer	enthalpy above the lowest of these (kcal/mol)
C[C@@H](Oc1nncc(Cl)n1)N(C)[C@@]1(Br)CNc2occ(N(C)C)c21	2.6
C[C@@H](Oc1nncc(Cl)n1)N(C)[C@]1(Br)CNc2occ(N(C)C)c21	0.0

C6H11N (±0.17 kcal/mol)

isomer	enthalpy above the lowest of these (kcal/mol)
C=C[C@@H]1C[C@@H]1CN	0.0
C=C[C@@H]1C[C@H]1CN	0.6

C11H13BN4O3 (±0.3 kcal/mol)

isomer	enthalpy above the lowest of these (kcal/mol)
OB(O)[C@@H]1CC[C@@H]1OCc1ncnc2cnncc12	0.0
OB(O)[C@@H]1CC[C@H]1OCc1ncnc2cnncc12	0.7

C11H14O2 (±0.6 kcal/mol)

isomer	enthalpy above the lowest of these (kcal/mol)
OCCOc1cccc(C2CC2)c1	41.2
C[C@@H](CC=O)COc1ccccc1	23.3
CC(C)c1cccc(OCC=O)c1	25.1
CC(=O)Oc1ccccc1C(C)C	0.1
CC(=O)OC[C@@H](C)c1ccccc1	0.0

C7H8FNO2 (±0.5 kcal/mol)

isomer	enthalpy above the lowest of these (kcal/mol)
O=C(O)Cc1ccc(CF)[nH]1	0.0
C=C/C=C(\NC(C)=O)C(=O)F	11.4
C=C/C=C(\C(N)=O)C(=O)CF	26.2
C=C/C=C(\CF)C(=O)C(N)=O	27.2

C14H20OS (±0.3 kcal/mol)

isomer	enthalpy above the lowest of these (kcal/mol)
C[C@@H](c1ccccc1)[C@H](O)C[C@@H]1CCCS1	0.0
C[C@@H](c1ccccc1)[C@H](O)C[C@H]1CCCS1	0.4
C[C@@H](c1ccccc1)[C@@H](O)C[C@@H]1CCCS1	1.2
C[C@@H](c1ccccc1)[C@@H](O)C[C@H]1CCCS1	0.3

C9H16O3S (±0.2 kcal/mol)

isomer	enthalpy above the lowest of these (kcal/mol)
C=C(C)C[C@@H](C)OC(=O)C[S@@](C)=O	0.0
C=C(C)C[C@@H](C)OC(=O)C[S@](C)=O	0.7

C4H9NOS (±0.17 kcal/mol)

isomer	enthalpy above the lowest of these (kcal/mol)
COC/N=C/CS	0.0
COC/N=C\CS	4.4